## Calculated isomers (isolated molecules, 298.15 K)

### C9H10N2O3S (±0.7 kcal/mol)

isomer                                          enthalpy above the lowest of these (kcal/mol)
C[S@@](=O)[C@H]1CN1c1ccc([N+](=O)[O-])cc1       81.8
C[S@@](=O)[C@@H]1N[C@H]1c1ccc([N+](=O)[O-])cc1  74.0
C[S@@](=O)[N@@]1C[C@@H]1c1ccc([N+](=O)[O-])cc1  72.7
C[S@@](=O)/C=N/Cc1ccc([N+](=O)[O-])cc1          71.9
CSC/C(=N\O)c1ccc([N+](=O)[O-])cc1               70.6
C[S@@](=O)C(=N)Cc1ccc([N+](=O)[O-])cc1          59.1
CS(=O)(=O)/C=N\C(=O)Cc1ccncc1                   2.3
CC(=O)NCC(=O)O/N=C/c1cccs1                      0.0

### C5H8F3NO2 (±0.2 kcal/mol)

isomer                enthalpy above the lowest of these (kcal/mol)
COC/C(CC(F)(F)F)=N\O  0.2
COC/C(CC(F)(F)F)=N/O  0.0

### C10H7BrF3NO2 (±0.3 kcal/mol)

isomer                            enthalpy above the lowest of these (kcal/mol)
O=C(Cc1ccc(C(F)(F)F)cc1)O/N=C/Br  2.5
O=C(Cc1ccc(C(F)(F)F)cc1)O/N=C\Br  0.0

### C5H8BClF2O2 (±0.2 kcal/mol)

isomer                         enthalpy above the lowest of these (kcal/mol)
OB(OC(F)F)[C@H]1C[C@H](Cl)C1   0.6
OB(OC(F)F)[C@H]1C[C@@H](Cl)C1  0.0